**Calculated conformers (gas phase, atoms numbered as in the SMILES, hydrogens last, from a machine-learned potential, ±0.1 kcal/mol)**

**CCO[C@@H](O[C@]1(C#N)C[C@@H]1N(C)C)B(O)O**

| conformer | shape | energy above the lowest (kcal/mol) |
| --- | --- | --- |
| 1 | C1-C2-O3-C4 177°; C2-O3-C4-O5 71°; O3-C4-O5-C6 -134°; C4-O5-C6-C7 98°; C9-C10-N11-C12 -152°; hydrogen bond O15-H···N11 1.88 Å | 0.00 |
| 2 | C1-C2-O3-C4 -177°; C2-O3-C4-O5 63°; O3-C4-O5-C6 85°; C4-O5-C6-C7 109°; C9-C10-N11-C12 83°; hydrogen bond O15-H···O3 2.14 Å | 2.47 |
| 3 | C1-C2-O3-C4 -176°; C2-O3-C4-O5 -59°; O3-C4-O5-C6 -73°; C4-O5-C6-C7 82°; C9-C10-N11-C12 -153°; hydrogen bond O15-H···O5 2.22 Å | 2.72 |
| 4 | C1-C2-O3-C4 -175°; C2-O3-C4-O5 72°; O3-C4-O5-C6 -142°; C4-O5-C6-C7 -57°; C9-C10-N11-C12 -169°; hydrogen bond O15-H···N8 2.16 Å; hydrogen bond O16-H···O3 2.05 Å | 6.93 |
| 5 | C1-C2-O3-C4 -71°; C2-O3-C4-O5 87°; O3-C4-O5-C6 85°; C4-O5-C6-C7 107°; C9-C10-N11-C12 -152° | 7.51 |

**CCO[C@@H](O[C@]1(C#N)C[C@H]1N(C)C)B(O)O**

| conformer | shape | energy above the lowest (kcal/mol) |
| --- | --- | --- |
| 1 | C1-C2-O3-C4 176°; C2-O3-C4-O5 68°; O3-C4-O5-C6 -130°; C4-O5-C6-C7 73°; C9-C10-N11-C12 -81°; hydrogen bond O16-H···O3 2.13 Å | 0.00 |
| 2 | C1-C2-O3-C4 89°; C2-O3-C4-O5 76°; O3-C4-O5-C6 48°; C4-O5-C6-C7 -81°; C9-C10-N11-C12 -82°; hydrogen bond O16-H···O3 2.20 Å | 1.39 |
| 3 | C1-C2-O3-C4 171°; C2-O3-C4-O5 69°; O3-C4-O5-C6 -131°; C4-O5-C6-C7 -64°; C9-C10-N11-C12 156°; hydrogen bond O15-H···O3 2.11 Å; hydrogen bond O16-H···N8 2.20 Å | 2.01 |
| 4 | C1-C2-O3-C4 -172°; C2-O3-C4-O5 102°; O3-C4-O5-C6 -66°; C4-O5-C6-C7 80°; C9-C10-N11-C12 -81°; hydrogen bond O15-H···O3 2.23 Å | 2.73 |
| 5 | C1-C2-O3-C4 178°; C2-O3-C4-O5 67°; O3-C4-O5-C6 78°; C4-O5-C6-C7 81°; C9-C10-N11-C12 155° | 6.36 |

**CCO[C@@H](OC1CCCCC1)[N+](=O)[O-]**

| conformer | shape | energy above the lowest (kcal/mol) |
| --- | --- | --- |
| 1 | C1-C2-O3-C4 -176°; C2-O3-C4-O5 172°; O3-C4-O5-C6 49°; C4-O5-C6-C7 128°; O3-C4-N12-O13 146°; O5 on C6 axial | 0.00 |
| 2 | C1-C2-O3-C4 121°; C2-O3-C4-O5 -44°; O3-C4-O5-C6 -90°; C4-O5-C6-C7 158°; O3-C4-N12-O13 160°; O5 on C6 axial | 0.61 |
| 3 | C1-C2-O3-C4 -174°; C2-O3-C4-O5 77°; O3-C4-O5-C6 52°; C4-O5-C6-C7 115°; O3-C4-N12-O13 138°; O5 on C6 equatorial | 0.80 |
| 4 | C1-C2-O3-C4 -174°; C2-O3-C4-O5 177°; O3-C4-O5-C6 -168°; C4-O5-C6-C7 82°; O3-C4-N12-O13 127°; O5 on C6 equatorial | 1.14 |
| 5 | C1-C2-O3-C4 -176°; C2-O3-C4-O5 167°; O3-C4-O5-C6 72°; C4-O5-C6-C7 -67°; O3-C4-N12-O13 157°; O5 on C6 axial | 1.21 |

**CCO[C@@H](O[C@@H]1CCCc2nncnc21)S(=O)(=O)C1CCCC1**

| conformer | shape | energy above the lowest (kcal/mol) |
| --- | --- | --- |
| 1 | C1-C2-O3-C4 76°; C2-O3-C4-O5 75°; O3-C4-O5-C6 -161°; C4-O5-C6-C7 -141°; O3-C4-S16-O17 -155° | 0.00 |
| 2 | C1-C2-O3-C4 179°; C2-O3-C4-O5 79°; O3-C4-O5-C6 -153°; C4-O5-C6-C7 -147°; O3-C4-S16-O17 -161° | 0.32 |
| 3 | C1-C2-O3-C4 76°; C2-O3-C4-O5 75°; O3-C4-O5-C6 -158°; C4-O5-C6-C7 -143°; O3-C4-S16-O17 -167° | 0.38 |
| 4 | C1-C2-O3-C4 -178°; C2-O3-C4-O5 145°; O3-C4-O5-C6 -147°; C4-O5-C6-C7 -153°; O3-C4-S16-O17 64° | 0.94 |
| 5 | C1-C2-O3-C4 176°; C2-O3-C4-O5 71°; O3-C4-O5-C6 -153°; C4-O5-C6-C7 -149°; O3-C4-S16-O17 -62° | 1.23 |

**CCO[C@@H](OC1CCNCC1)C(=O)O**

| conformer | shape | energy above the lowest (kcal/mol) |
| --- | --- | --- |
| 1 | C1-C2-O3-C4 175°; C2-O3-C4-O5 -66°; O3-C4-O5-C6 -70°; C4-O5-C6-C7 -87°; O3-C4-C12-O13 51°; O5 on C6 axial; hydrogen bond O14-H···O5 1.87 Å | 0.00 |
| 2 | C1-C2-O3-C4 177°; C2-O3-C4-O5 -67°; O3-C4-O5-C6 -70°; C4-O5-C6-C7 -146°; O3-C4-C12-O13 50°; O5 on C6 equatorial; hydrogen bond O14-H···O5 1.88 Å | 0.42 |
| 3 | C1-C2-O3-C4 -165°; C2-O3-C4-O5 -48°; O3-C4-O5-C6 -69°; C4-O5-C6-C7 160°; O3-C4-C12-O13 -10°; O5 on C6 equatorial | 1.53 |
| 4 | C1-C2-O3-C4 -105°; C2-O3-C4-O5 62°; O3-C4-O5-C6 -158°; C4-O5-C6-C7 -154°; O3-C4-C12-O13 163°; O5 on C6 axial; hydrogen bond O14-H···O3 1.94 Å | 1.63 |
| 5 | C1-C2-O3-C4 177°; C2-O3-C4-O5 68°; O3-C4-O5-C6 -136°; C4-O5-C6-C7 -75°; O3-C4-C12-O13 -108°; O5 on C6 axial | 2.60 |

**CCO[C@@H](O[C@@H]1CNC[C@@H](Cc2ccccc2)C1)[C@@H]1CCCCO1**

| conformer | shape | energy above the lowest (kcal/mol) |
| --- | --- | --- |
| 1 | C1-C2-O3-C4 86°; C2-O3-C4-O5 70°; O3-C4-O5-C6 57°; C4-O5-C6-C7 -131°; C9-C10-C11-C12 64°; O5 on C6 axial; C11 on C10 equatorial; C4 on C19 equatorial | 0.00 |
| 2 | C1-C2-O3-C4 72°; C2-O3-C4-O5 -77°; O3-C4-O5-C6 -69°; C4-O5-C6-C7 -83°; C9-C10-C11-C12 -64° | 2.75 |
| 3 | C1-C2-O3-C4 178°; C2-O3-C4-O5 64°; O3-C4-O5-C6 -117°; C4-O5-C6-C7 -81°; C9-C10-C11-C12 -58° | 2.77 |
| 4 | C1-C2-O3-C4 179°; C2-O3-C4-O5 148°; O3-C4-O5-C6 -71°; C4-O5-C6-C7 -142°; C9-C10-C11-C12 -57° | 3.50 |
| 5 | C1-C2-O3-C4 172°; C2-O3-C4-O5 62°; O3-C4-O5-C6 -169°; C4-O5-C6-C7 -101°; C9-C10-C11-C12 -62° | 3.70 |